**Tautomers, calculated (gas phase, 298.15 K, machine-learned potential, ±2 kJ/mol)**

tautomer A: tautomer B; ΔH (A to B) (kJ/mol); ΔG (A to B) (kJ/mol); B at equilibrium (%)
- OC(=Cc1cccs1)ON=Cc1ccncc1: O=C(Cc1cccs1)ON=Cc1ccncc1; -70.2; -69.8; >99
- Cc1cnc(=S)[nH]c1: Cc1cnc(S)nc1; -30.9; -32.7; >99
- COC(O)=C1C=CC(=O)C=C1: COC(=O)c1ccc(O)cc1; -139.6; -138.0; >99
- COC(=O)C1=CCC(=O)C=C1: COC(=O)c1ccc(O)cc1; -79.4; -76.5; >99
- COC(=O)C1C=CC(=O)C=C1: COC(=O)c1ccc(O)cc1; -95.0; -93.3; >99